Reaction enthalpies from bond strengths (computed, gas phase, 298.15 K, bond dissociation enthalpies in kJ/mol, from a machine-learned potential, ±2 kJ/mol)

COCC[N+](=O)[O-] + chlorine, ClCl -> hydrogen chloride, Cl + COCC(Cl)[N+](=O)[O-]
Broken: H-C in COCC[N+](=O)[O-] 420, Cl-Cl in chlorine, ClCl 242
Formed: H-Cl in hydrogen chloride, Cl 431, C-Cl in COCC(Cl)[N+](=O)[O-] 333
ΔH = 662 - 764 = -102 kJ/mol